Conformers, computed (gas phase, atoms numbered as in the SMILES, hydrogens last, machine-learned potential, ±0.1 kcal/mol)

CP(C)CC(=O)/N=C\[SiH3]

{"conformer": "1", "shape": "C1-P2-C4-C5 -42°; P2-C4-C5-O6 -82°; C4-C5-N7-C8 162°", "relative_energy_kcal_per_mol": 0.00}
{"conformer": "2", "shape": "C1-P2-C4-C5 -42°; P2-C4-C5-O6 -82°; C4-C5-N7-C8 155°", "relative_energy_kcal_per_mol": 0.01}
{"conformer": "3", "shape": "C1-P2-C4-C5 180°; P2-C4-C5-O6 90°; C4-C5-N7-C8 134°", "relative_energy_kcal_per_mol": 0.96}

CP(C)CC(=O)/N=C\c1ccc([N+](=O)[O-])cc1

{"conformer": "1", "shape": "C1-P2-C4-C5 178°; P2-C4-C5-O6 -101°; C4-C5-N7-C8 -100°; N7-C8-C9-C10 -39°; C11-C12-N13-O14 180°", "relative_energy_kcal_per_mol": 0.00}
{"conformer": "2", "shape": "C1-P2-C4-C5 45°; P2-C4-C5-O6 79°; C4-C5-N7-C8 -95°; N7-C8-C9-C10 155°; C11-C12-N13-O14 -1°", "relative_energy_kcal_per_mol": 0.27}
{"conformer": "3", "shape": "C1-P2-C4-C5 54°; P2-C4-C5-O6 83°; C4-C5-N7-C8 -95°; N7-C8-C9-C10 -24°; C11-C12-N13-O14 1°", "relative_energy_kcal_per_mol": 0.30}
{"conformer": "4", "shape": "C1-P2-C4-C5 -70°; P2-C4-C5-O6 1°; C4-C5-N7-C8 -86°; N7-C8-C9-C10 -28°; C11-C12-N13-O14 -178°", "relative_energy_kcal_per_mol": 1.85}

CS(=O)(=O)/C=N/C(=O)CB(O)O

{"conformer": "1", "shape": "C1-S2-C5-N6 -7°; C5-N6-C7-O8 -69°; N6-C7-C9-B10 133°; C7-C9-B10-O11 -154°; C9-B10-O11-H19 -178°; hydrogen bond O12-H···O8 2.00 Å", "relative_energy_kcal_per_mol": 0.00}
{"conformer": "2", "shape": "C1-S2-C5-N6 -9°; C5-N6-C7-O8 -73°; N6-C7-C9-B10 -84°; C7-C9-B10-O11 6°; C9-B10-O11-H19 179°", "relative_energy_kcal_per_mol": 2.30}
{"conformer": "3", "shape": "C1-S2-C5-N6 -9°; C5-N6-C7-O8 -66°; N6-C7-C9-B10 128°; C7-C9-B10-O11 -154°; C9-B10-O11-H19 3°; hydrogen bond O12-H···O8 2.02 Å", "relative_energy_kcal_per_mol": 3.04}

CS(=O)(=O)/C=N\C(=O)CB(O)O

{"conformer": "1", "shape": "C1-S2-C5-N6 85°; C5-N6-C7-O8 -82°; N6-C7-C9-B10 -144°; C7-C9-B10-O11 -29°; C9-B10-O11-H19 5°; hydrogen bond O11-H···O8 1.99 Å", "relative_energy_kcal_per_mol": 0.00}
{"conformer": "2", "shape": "C1-S2-C5-N6 84°; C5-N6-C7-O8 -83°; N6-C7-C9-B10 -143°; C7-C9-B10-O11 -33°; C9-B10-O11-H19 6°; hydrogen bond O11-H···O8 2.00 Å", "relative_energy_kcal_per_mol": 2.82}
{"conformer": "3", "shape": "C1-S2-C5-N6 -84°; C5-N6-C7-O8 78°; N6-C7-C9-B10 -135°; C7-C9-B10-O11 157°; C9-B10-O11-H19 -3°; hydrogen bond O12-H···O8 1.98 Å", "relative_energy_kcal_per_mol": 3.08}
{"conformer": "4", "shape": "C1-S2-C5-N6 -84°; C5-N6-C7-O8 77°; N6-C7-C9-B10 68°; C7-C9-B10-O11 -70°; C9-B10-O11-H19 176°", "relative_energy_kcal_per_mol": 5.21}